Calculated geometry (isolated molecules, Å, at the energy minimum)

FC(F)Nc1cnon1, C3H3F2N3O:

12
FC(F)Nc1cnon1 C3H3F2N3O
N -1.602 0.979 1.797
H -1.937 -0.447 0.324
F -0.429 -1.701 -1.299
N 0.625 1.197 1.506
H 1.961 -0.009 -0.200
O -0.472 1.608 2.224
C -1.233 0.178 0.841
F -0.015 0.232 -2.166
H 1.359 -1.205 -2.039
C 0.171 0.317 0.661
N 1.020 -0.368 -0.195
C 0.550 -0.781 -1.453

Rotational constants (GHz): 3.929, 1.079, 0.993

FC(F)O[C@H](c1ccccc1)[C@]12CCCC[C@@H]1CCO2, C16H20F2O2:

40
FC(F)O[C@H](c1ccccc1)[C@]12CCCC[C@@H]1CCO2 C16H20F2O2
H -2.330 -0.869 -1.349
C 0.738 0.654 1.134
H 3.194 -0.094 1.039
H -1.945 1.287 -2.517
O -1.089 -1.624 0.772
H -0.253 0.203 -4.078
O 1.755 -1.376 0.320
H -2.017 -0.529 2.259
C -0.495 -1.061 -0.391
C 0.801 2.939 1.927
H 1.032 2.365 -0.127
H 1.263 -0.988 -2.594
H 0.566 -2.814 -1.111
C 0.270 -1.415 -2.746
H -3.260 0.754 0.119
H 0.903 3.995 1.721
H -3.097 -1.380 1.140
C 0.610 2.496 3.231
H 1.190 0.194 -0.885
C -1.594 -0.157 -0.955
H -0.317 1.336 -1.875
C -0.698 -0.329 -3.236
F 3.770 -1.988 0.823
F 3.504 -0.624 -0.849
H -1.672 1.266 0.700
C -1.132 0.661 -2.145
H 0.496 -0.848 2.640
H 0.557 3.207 4.043
C 0.873 2.018 0.887
C -2.181 -0.792 1.215
H 0.372 0.783 4.503
C -0.188 -2.111 -1.454
H 0.386 -2.165 -3.530
C 3.038 -0.956 0.390
H -1.601 -0.816 -3.616
H -1.111 -2.666 -1.631
C -2.235 0.430 0.293
C 0.574 0.213 2.448
C 0.506 1.131 3.489
C 0.817 -0.330 -0.005

Rotational constants (GHz): 0.404, 0.352, 0.250